Computed acidities of OCCc1cncnn1 (isolated molecules, 298.15 K, ±2 kJ/mol)

| ion formed | atom | deprotonation enthalpy (kJ/mol) |
| --- | --- | --- |
| [O-]CCc1cncnn1 | O | 1512.0 |